# Geometry (calculated, isolated molecules, Å, at the energy minimum)

55
C19H32O3Si
H -1.168 -3.904 -1.832
H 2.912 -5.168 -2.187
O 1.187 0.322 -1.495
Si 1.202 -3.732 -1.110
C 1.035 -4.752 0.451
C -4.464 2.278 0.858
C -2.408 3.666 0.806
H -0.404 -2.464 -2.510
H -1.138 4.458 -0.753
H 5.111 -1.258 0.842
C -3.078 2.400 0.255
H -5.268 4.055 -0.050
H -2.701 0.266 0.299
H 1.292 -5.644 -2.693
C -0.017 4.450 1.211
H -0.412 5.043 2.035
C 2.328 -2.264 -0.795
H -3.182 2.502 -0.832
H 1.996 -5.157 0.770
H 1.128 -1.742 0.974
H 2.986 0.441 0.963
H 4.456 -0.576 -0.649
H 0.629 -4.163 1.275
H -3.035 4.547 0.652
H 0.787 5.001 0.725
H 1.456 2.786 1.675
O -0.065 0.211 0.372
C 0.402 2.989 1.499
C -0.479 -3.087 -1.616
C 1.767 -1.259 0.234
C -5.572 3.030 0.165
H 3.016 -0.980 1.993
O -4.664 1.627 1.859
H 2.048 -4.211 -3.390
H -6.467 3.023 0.778
C -0.170 2.621 0.112
H -2.312 3.534 1.887
H -1.015 1.157 -1.191
C -2.210 1.194 0.591
C 0.953 -0.173 -0.419
H -0.923 -2.479 -0.824
C 4.224 -1.207 0.211
H -0.181 2.553 2.310
H 3.712 -3.275 0.551
H 2.432 -1.717 -1.739
C -1.036 3.907 0.181
C 3.743 -2.569 -0.284
H 4.382 -2.996 -1.056
H 0.608 2.746 -0.640
H -2.065 1.149 1.671
H -5.781 2.550 -0.792
C 1.930 -4.787 -2.471
C -0.876 1.302 -0.117
H 0.360 -5.594 0.286
C 3.009 -0.648 0.955
SMILES: CC(=O)[C@H]1C[C@H]2CC[C@H]2[C@@H](OC(=O)[C@@H]2CCC[C@H]2[Si](C)(C)C)C1

55
C19H32O3Si
H 2.930 -1.884 -0.927
C 2.535 -1.763 0.083
C 2.757 2.412 -2.452
H 4.513 1.380 -1.606
H 0.653 3.017 -2.218
H -0.571 -1.576 -1.263
H -0.020 -1.617 2.184
H -2.847 -2.741 2.657
Si 3.115 -0.162 0.856
H -4.333 -1.266 0.742
H -2.018 -1.588 3.733
H -2.776 1.277 0.063
H 2.889 -2.606 0.679
H -2.934 -1.269 -1.630
H 1.449 -1.829 0.031
H -1.816 0.025 1.872
H 5.484 -0.469 0.178
H 2.374 -0.734 3.160
C 2.268 0.127 2.498
H -5.381 -1.043 -1.451
O -4.965 2.017 -0.756
H 5.360 0.668 1.521
C -2.393 -0.412 -1.221
H -2.105 0.215 -2.066
C -2.416 -0.855 1.621
H -0.510 -3.300 1.868
O -0.274 0.114 -0.120
H 1.765 3.807 -1.106
H 2.699 0.991 3.007
C -0.844 -2.265 1.893
C -3.716 -0.400 1.004
H -4.748 -0.142 -2.819
C -1.597 -1.714 0.665
C -3.309 0.384 -0.270
C -4.560 0.893 -0.962
O 0.520 0.274 -2.221
H 5.216 -1.065 1.814
H 2.439 2.055 -3.428
C 0.506 0.661 -1.077
H 1.203 0.318 2.359
C -5.300 -0.046 -1.883
C -1.127 -0.966 -0.552
H -4.304 0.251 1.652
C 1.545 2.867 -1.613
C 2.797 1.330 -0.250
H 3.211 0.318 -2.125
C -2.131 -1.919 2.703
C 4.964 -0.265 1.115
H 0.865 2.171 0.361
C 3.430 1.276 -1.651
H 3.253 2.174 0.287
C 1.347 1.789 -0.538
H -6.286 0.357 -2.092
H 3.444 3.242 -2.612
H -2.250 -2.516 0.302
SMILES: CC(=O)[C@H]1C[C@H]2CC[C@@H]2[C@H](OC(=O)[C@@H]2CCC[C@@H]2[Si](C)(C)C)C1

36
C13H18N4O
H -0.076 0.950 3.267
H 1.492 0.386 2.724
H -0.945 -0.774 -0.378
N 3.211 -0.011 -1.653
H -0.230 -1.383 3.438
C -1.226 1.068 0.677
N 0.923 0.680 -1.101
H 0.404 2.252 1.389
H 2.272 0.752 0.461
C -1.479 2.046 -0.470
C 1.947 0.371 -1.997
H -2.363 -1.189 2.270
H -2.341 2.397 -2.379
H -2.617 -0.469 0.040
N 3.898 -0.231 -2.734
C -0.927 -2.668 1.335
O -1.076 3.186 -0.383
C 1.853 0.381 -3.367
H 1.227 -2.783 2.049
C -1.457 -1.254 1.666
H 3.438 -0.106 -4.706
C 0.506 -2.130 1.564
C 1.235 0.838 0.126
H 1.050 0.621 -4.037
N 3.085 0.010 -3.773
H -3.302 1.330 -1.331
H -1.201 -3.391 2.102
H -1.863 1.439 1.491
H -1.845 0.705 -2.094
H 0.942 -1.750 0.640
H -1.172 -3.073 0.354
C 0.220 1.196 1.168
C -1.593 -0.390 0.411
C 0.429 0.406 2.465
C -2.293 1.593 -1.652
C -0.126 -1.006 2.419
SMILES: CC(=O)[C@H]1C[C@H]2CC[C@H]2C[C@H]1/C=N/c1c[nH]nn1